## Computed bonds broken and formed (gas phase, 298.15 K, bond dissociation enthalpies in kJ/mol, machine-learned potential, ±1.8 kJ/mol)

O=CC(Br)CO + [H][H] -> CO + O=CCBr: ΔH -11 kJ/mol
  broken: C-C in O=CC(Br)CO 335, H-H in [H][H] 435
  formed: C-H in CO 402, C-H in O=CCBr 379